**Conformers of C=C(CC#N)CO/C=C\N(C)C (computed, gas phase, atoms numbered as in the SMILES, hydrogens last, from a machine-learned potential, ±0.004 eV)**

{"conformer": "1", "shape": "C1-C2-C3-C4 0°; C1-C2-C6-O7 134°; C2-C6-O7-C8 -63°; C6-O7-C8-C9 133°; C8-C9-N10-C11 56°", "relative_energy_ev": 0.000}
{"conformer": "2", "shape": "C1-C2-C3-C4 -128°; C1-C2-C6-O7 -136°; C2-C6-O7-C8 65°; C6-O7-C8-C9 -131°; C8-C9-N10-C11 -178°", "relative_energy_ev": 0.012}
{"conformer": "3", "shape": "C1-C2-C3-C4 1°; C1-C2-C6-O7 -127°; C2-C6-O7-C8 -172°; C6-O7-C8-C9 -147°; C8-C9-N10-C11 159°", "relative_energy_ev": 0.066}
{"conformer": "4", "shape": "C1-C2-C3-C4 -124°; C1-C2-C6-O7 -128°; C2-C6-O7-C8 -165°; C6-O7-C8-C9 -144°; C8-C9-N10-C11 24°", "relative_energy_ev": 0.080}